Computed acidities (isolated molecules, 298.15 K, from a machine-learned potential, ±0.4 kcal/mol)

**COCNCC#N**

| ion formed | atom | deprotonation enthalpy (kcal/mol) |
| --- | --- | --- |
| COC[N-]CC#N | N | 366.7 |
| COCN[CH-]C#N | C | 371.0 |

**O=C(O)C(F)Cl**

| ion formed | atom | deprotonation enthalpy (kcal/mol) |
| --- | --- | --- |
| O=C([O-])C(F)Cl | O | 328.9 |
| O=C(O)[C-](F)Cl | C | 359.5 |